Computed effects of one substituent (isolated molecules, 298.15 K, from a machine-learned potential, ±0.02 eV):

**Bond dissociation enthalpy**

substituent,molecule,product,bond dissociation enthalpy (eV)
phenyl,C#Cc1cc(-c2ccccc2)on1,C#Cc1[c]c(-c2ccccc2)on1 + [H],5.281
tert-butyl,C#Cc1cc(C(C)(C)C)on1,C#Cc1[c]c(C(C)(C)C)on1 + [H],5.281
4-cyanophenyl,C#Cc1cc(-c2ccc(C#N)cc2)on1,C#Cc1[c]c(-c2ccc(C#N)cc2)on1 + [H],5.284
methylsulfonyl,C#Cc1cc(S(C)(=O)=O)on1,C#Cc1[c]c(S(C)(=O)=O)on1 + [H],5.287
2-oxopropyl,C#Cc1cc(CC(C)=O)on1,C#Cc1[c]c(CC(C)=O)on1 + [H],5.303
H,C#Cc1ccon1,C#Cc1[c]con1 + [H],5.304
methoxy,C#Cc1cc(OC)on1,C#Cc1[c]c(OC)on1 + [H],5.314
chloro,C#Cc1cc(Cl)on1,C#Cc1[c]c(Cl)on1 + [H],5.344
acetamido,C#Cc1cc(NC(C)=O)on1,C#Cc1[c]c(NC(C)=O)on1 + [H],5.354
hydroxy,C#Cc1cc(O)on1,C#Cc1[c]c(O)on1 + [H],5.356
carbamoyl,C#Cc1cc(C(N)=O)on1,C#Cc1[c]c(C(N)=O)on1 + [H],5.357
nitro,C#Cc1cc([N+](=O)[O-])on1,C#Cc1[c]c([N+](=O)[O-])on1 + [H],5.377

substituent,molecule,product,bond dissociation enthalpy (eV)
amino,Nc1cc2cccc(C3CC3)c2[nH]1,NC1=Cc2cccc(C3CC3)c2[N]1 + [H],3.585
fluoro,Fc1cc2cccc(C3CC3)c2[nH]1,FC1=Cc2cccc(C3CC3)c2[N]1 + [H],3.702
acetamido,CC(=O)Nc1cc2cccc(C3CC3)c2[nH]1,CC(=O)NC1=Cc2cccc(C3CC3)c2[N]1 + [H],3.862
phenyl,c1ccc(-c2cc3cccc(C4CC4)c3[nH]2)cc1,C1=C(c2ccccc2)[N]c2c1cccc2C1CC1 + [H],3.878
ethyl,CCc1cc2cccc(C3CC3)c2[nH]1,CCC1=Cc2cccc(C3CC3)c2[N]1 + [H],3.918
cyclopropyl,c1cc(C2CC2)c2[nH]c(C3CC3)cc2c1,C1=C(C2CC2)[N]c2c1cccc2C1CC1 + [H],3.926
hydroxymethyl,OCc1cc2cccc(C3CC3)c2[nH]1,OCC1=Cc2cccc(C3CC3)c2[N]1 + [H],3.965
ethynyl,C#Cc1cc2cccc(C3CC3)c2[nH]1,C#CC1=Cc2cccc(C3CC3)c2[N]1 + [H],3.989
cyano,N#Cc1cc2cccc(C3CC3)c2[nH]1,N#CC1=Cc2cccc(C3CC3)c2[N]1 + [H],3.990
methylsulfonyl,CS(=O)(=O)c1cc2cccc(C3CC3)c2[nH]1,CS(=O)(=O)C1=Cc2cccc(C3CC3)c2[N]1 + [H],4.016
acetyl,CC(=O)c1cc2cccc(C3CC3)c2[nH]1,CC(=O)C1=Cc2cccc(C3CC3)c2[N]1 + [H],4.060
methoxycarbonyl,COC(=O)c1cc2cccc(C3CC3)c2[nH]1,COC(=O)C1=Cc2cccc(C3CC3)c2[N]1 + [H],4.119

**Proton affinity**

substituent,molecule,product,proton affinity (eV)
H,O=CC(=O)c1ccc(F)cc1,O=C(C=[OH+])c1ccc(F)cc1,8.068
hydroxy,O=C(O)C(=O)c1ccc(F)cc1,O=C(C(O)=[OH+])c1ccc(F)cc1,8.158
ethynyl,C#CC(=O)C(=O)c1ccc(F)cc1,C#CC(=[OH+])C(=O)c1ccc(F)cc1,8.346
silyl,O=C([SiH3])C(=O)c1ccc(F)cc1,O=C(C(=[OH+])[SiH3])c1ccc(F)cc1,8.363
tert-butyl,CC(C)(C)C(=O)C(=O)c1ccc(F)cc1,CC(C)(C)C(=[OH+])C(=O)c1ccc(F)cc1,8.388
dimethylphosphino,CP(C)C(=O)C(=O)c1ccc(F)cc1,CP(C)C(=[OH+])C(=O)c1ccc(F)cc1,8.835
4-aminophenyl,Nc1ccc(C(=O)C(=O)c2ccc(F)cc2)cc1,Nc1ccc(C(=[OH+])C(=O)c2ccc(F)cc2)cc1,9.429